Distorted molecules, calculated positions (Å), displacements from the relaxed shape (Å), forces (eV/Å, ±0.009) and work on the way back, half of force times distance (eV). Atoms in the order of the SMILES, hydrogens last

**C[S@@](=O)[C@H]1C(=O)OC[C@@H]1CCl**

atom	x (Å)	y (Å)	z (Å)	dx (Å)	dy (Å)	dz (Å)	Fx (eV/Å)	Fy (eV/Å)	Fz (eV/Å)	work (eV)
C1	-0.582	1.844	2.183	-0.037	0.025	-0.046	2.000	-0.875	3.863	0.137
S2	-1.043	1.547	0.591	0.006	0.068	0.044	-3.087	-4.128	0.237	0.144
O3	-0.393	2.437	-0.286	-0.022	-0.028	0.044	2.235	2.914	-2.626	0.123
C4	-0.113	-0.092	0.375	-0.013	-0.033	0.028	-0.281	1.713	-0.904	0.039
C5	-0.756	-1.215	1.034	0.029	0.025	0.023	-3.496	-3.091	3.794	0.046
O6	-1.336	-1.271	2.161	-0.065	0.009	0.057	2.417	0.471	-4.021	0.191
O7	-0.834	-2.342	0.175	-0.035	-0.053	0.011	1.184	2.635	0.909	0.086
C8	-0.054	-1.972	-1.002	0.021	0.008	0.038	0.816	-2.966	-1.103	0.024
C9	-0.081	-0.482	-1.127	-0.052	-0.027	-0.005	4.214	0.282	2.594	0.120
C10	1.096	0.164	-1.892	-0.048	0.046	0.000	0.609	-4.500	0.125	0.118
Cl11	2.715	-0.355	-1.149	0.001	-0.003	0.025	-0.769	0.358	-0.308	0.005
H12	0.542	1.907	2.269	0.007	-0.047	0.028	-0.965	0.132	-0.263	0.010
H13	-0.993	2.806	2.532	0.050	0.069	0.005	-0.063	-0.578	-0.122	0.022
H14	-0.855	0.932	2.868	0.001	-0.053	0.013	0.000	1.778	-1.343	0.056
H15	0.861	0.151	0.757	-0.031	0.064	-0.023	0.610	-0.207	0.235	0.019
H16	1.044	-2.433	-0.954	0.119	-0.027	0.006	-2.357	1.110	0.108	0.155
H17	-0.620	-2.493	-1.810	-0.013	-0.053	0.057	0.760	0.477	0.307	0.009
H18	-0.920	-0.155	-1.554	0.014	-0.057	0.071	-3.504	1.165	-1.827	0.123
H19	1.141	-0.272	-2.899	-0.012	-0.028	0.017	-0.039	0.358	0.230	0.003
H20	1.135	1.176	-1.909	0.034	-0.026	-0.030	-0.282	2.955	0.115	0.045

Sum of the work: 1.473 eV. Energy above the relaxed shape: 1.472 eV

**NC(=O)CC(O)(O)c1ccncc1**

atom	x (Å)	y (Å)	z (Å)	dx (Å)	dy (Å)	dz (Å)	Fx (eV/Å)	Fy (eV/Å)	Fz (eV/Å)	work (eV)
N1	-1.085	-1.177	-3.361	0.000	0.000	0.000	0.005	0.021	0.031	0.000
C2	-0.418	-0.196	-2.716	0.000	0.000	0.000	0.000	0.000	-0.034	0.000
O3	0.346	0.561	-3.300	0.000	0.000	0.000	-0.013	-0.019	0.018	0.000
C4	-0.698	-0.053	-1.237	0.000	0.000	0.000	-0.002	0.033	0.026	0.000
C5	0.616	0.059	-0.454	0.000	0.000	0.000	-0.151	-0.027	-0.089	0.000
O6	1.284	-1.165	-0.701	0.000	0.000	0.000	-8.399	-0.903	-2.717	0.000
O7	1.377	1.142	-0.876	0.000	0.000	0.000	0.019	-0.047	-0.001	0.000
C8	0.327	0.235	1.024	0.000	0.000	0.000	0.006	0.002	0.007	0.000
C9	0.067	-0.867	1.832	0.000	0.000	0.000	0.005	0.011	0.026	0.000
C10	-0.238	-0.657	3.171	0.000	0.000	0.000	-0.014	-0.013	0.002	0.000
N11	-0.303	0.549	3.740	0.000	0.000	0.000	0.008	-0.014	-0.009	0.000
C12	-0.050	1.597	2.952	0.000	0.000	0.000	-0.009	0.030	0.025	0.000
C13	0.265	1.497	1.602	0.000	0.000	0.000	0.005	-0.051	-0.018	0.000
H14	-0.880	-1.328	-4.332	0.000	0.000	0.000	0.010	-0.002	-0.023	0.000
H15	-1.602	-1.870	-2.857	0.000	0.000	0.000	-0.002	-0.004	0.006	0.000
H16	-1.270	0.861	-1.084	0.000	0.000	0.000	-0.009	0.001	-0.001	0.000
H17	-1.273	-0.893	-0.850	0.000	0.000	0.000	0.006	-0.002	0.000	0.000
H18	2.080	-1.062	-0.437	-0.109	-0.015	-0.036	8.527	0.965	2.775	0.522
H19	1.295	1.170	-1.846	0.000	0.000	0.000	-0.002	0.006	-0.001	0.000
H20	0.118	-1.868	1.430	0.000	0.000	0.000	-0.004	-0.007	0.000	0.000
H21	-0.440	-1.499	3.820	0.000	0.000	0.000	0.003	0.006	-0.005	0.000
H22	-0.098	2.569	3.427	0.000	0.000	0.000	0.001	-0.012	-0.007	0.000
H23	0.472	2.378	1.015	0.000	0.000	0.000	0.007	0.026	-0.011	0.000

Sum of the work: 0.522 eV. Energy above the relaxed shape: 0.456 eV

**COC(=O)/N=C\C=C\c1ccccc1**

atom	x (Å)	y (Å)	z (Å)	dx (Å)	dy (Å)	dz (Å)	Fx (eV/Å)	Fy (eV/Å)	Fz (eV/Å)	work (eV)
C1	-3.170	0.748	-3.506	0.000	0.000	0.000	-0.363	0.326	-0.090	0.000
O2	-2.026	-0.112	-3.489	0.000	0.000	0.000	-0.592	-1.072	1.476	0.000
C3	-2.056	-1.037	-2.524	0.000	0.000	0.000	-4.503	-0.615	3.917	0.000
O4	-3.207	-1.189	-1.472	-0.266	-0.035	0.243	6.507	1.012	-6.023	1.615
N5	-0.958	-1.895	-2.652	0.000	0.000	0.000	-1.356	0.581	0.492	0.000
C6	-0.027	-1.844	-1.777	0.000	0.000	0.000	0.236	-0.009	0.380	0.000
C7	0.067	-0.933	-0.650	0.000	0.000	0.000	-0.072	-0.033	-0.062	0.000
C8	1.133	-0.969	0.169	0.000	0.000	0.000	0.031	-0.032	-0.025	0.000
C9	1.361	-0.125	1.339	0.000	0.000	0.000	0.005	0.000	0.013	0.000
C10	0.387	0.748	1.842	0.000	0.000	0.000	0.012	0.008	0.002	0.000
C11	0.654	1.535	2.952	0.000	0.000	0.000	-0.001	-0.018	-0.024	0.000
C12	1.895	1.466	3.582	0.000	0.000	0.000	0.000	0.021	0.016	0.000
C13	2.866	0.599	3.097	0.000	0.000	0.000	0.039	-0.011	0.006	0.000
C14	2.598	-0.191	1.987	0.000	0.000	0.000	0.006	-0.012	-0.007	0.000
H15	-3.248	1.297	-2.572	0.000	0.000	0.000	0.038	-0.076	0.007	0.000
H16	-4.076	0.167	-3.655	0.000	0.000	0.000	0.082	-0.031	0.042	0.000
H17	-3.008	1.427	-4.336	0.000	0.000	0.000	0.036	-0.021	-0.007	0.000
H18	0.786	-2.558	-1.891	0.000	0.000	0.000	-0.015	0.039	-0.069	0.000
H19	-0.747	-0.237	-0.492	0.000	0.000	0.000	-0.038	-0.047	-0.031	0.000
H20	1.916	-1.688	-0.051	0.000	0.000	0.000	0.012	-0.002	0.013	0.000
H21	-0.584	0.803	1.373	0.000	0.000	0.000	-0.027	-0.001	-0.008	0.000
H22	-0.107	2.201	3.330	0.000	0.000	0.000	-0.015	0.011	0.007	0.000
H23	2.099	2.083	4.446	0.000	0.000	0.000	-0.004	-0.016	-0.013	0.000
H24	3.830	0.537	3.583	0.000	0.000	0.000	-0.022	-0.001	-0.014	0.000
H25	3.354	-0.868	1.610	0.000	0.000	0.000	0.004	-0.001	0.001	0.000

Sum of the work: 1.615 eV. Energy above the relaxed shape: 2.447 eV

**C=C[C@@H](F)N/C=C\SC**

atom	x (Å)	y (Å)	z (Å)	dx (Å)	dy (Å)	dz (Å)	Fx (eV/Å)	Fy (eV/Å)	Fz (eV/Å)	work (eV)
C1	2.626	-0.268	2.461	0.000	0.000	0.000	-2.485	-5.459	2.571	0.000
C2	1.323	-0.525	2.399	0.000	0.000	0.000	-0.038	-0.138	0.077	0.000
C3	0.326	0.376	1.741	0.000	0.000	0.000	0.003	-0.022	0.004	0.000
F4	0.981	1.512	1.247	0.000	0.000	0.000	0.038	0.001	0.005	0.000
N5	-0.368	-0.309	0.719	0.000	0.000	0.000	0.000	0.003	-0.008	0.000
C6	-1.459	0.303	0.125	0.000	0.000	0.000	-0.012	0.026	0.051	0.000
C7	-1.914	0.049	-1.109	0.000	0.000	0.000	-0.017	-0.004	-0.027	0.000
S8	-1.152	-1.134	-2.155	0.000	0.000	0.000	-0.005	-0.006	-0.002	0.000
C9	-0.722	-0.076	-3.553	0.000	0.000	0.000	0.010	0.004	-0.014	0.000
H10	2.988	0.526	2.085	-0.049	-0.108	0.051	2.581	5.641	-2.664	0.436
H11	3.302	-0.961	2.940	0.000	0.000	0.000	-0.069	-0.049	0.021	0.000
H12	0.907	-1.428	2.828	0.000	0.000	0.000	-0.021	0.022	-0.015	0.000
H13	-0.401	0.757	2.461	0.000	0.000	0.000	-0.006	0.000	0.003	0.000
H14	0.208	-0.842	0.081	0.000	0.000	0.000	0.001	0.003	0.003	0.000
H15	-1.982	1.008	0.761	0.000	0.000	0.000	0.015	-0.017	-0.021	0.000
H16	-2.813	0.538	-1.457	0.000	0.000	0.000	0.008	-0.004	0.004	0.000
H17	-0.279	-0.716	-4.313	0.000	0.000	0.000	-0.002	-0.003	0.004	0.000
H18	-1.615	0.393	-3.959	0.000	0.000	0.000	0.001	-0.001	0.004	0.000
H19	-0.005	0.683	-3.252	0.000	0.000	0.000	-0.003	0.005	0.001	0.000

Sum of the work: 0.436 eV. Energy above the relaxed shape: 0.385 eV

**CC(=O)N[C@@H]1C[C@@H]1OC(C)=O**

atom	x (Å)	y (Å)	z (Å)	dx (Å)	dy (Å)	dz (Å)	Fx (eV/Å)	Fy (eV/Å)	Fz (eV/Å)	work (eV)
C1	-1.001	-0.255	2.981	0.093	-0.020	0.056	-4.835	1.462	-1.494	0.281
C2	-0.649	-1.158	1.835	-0.023	-0.014	0.020	0.887	0.189	-0.739	0.019
O3	-0.244	-2.275	2.079	-0.056	-0.018	0.048	-0.066	-0.231	-0.585	0.010
N4	-0.687	-0.583	0.549	0.037	0.034	-0.009	-0.436	0.247	0.752	0.007
C5	-0.481	-1.292	-0.681	-0.026	0.091	-0.072	-0.724	-2.565	1.551	0.163
C6	0.934	-1.915	-0.862	-0.004	-0.012	-0.036	-0.593	1.745	1.319	0.033
C7	0.427	-0.797	-1.708	-0.005	-0.019	-0.050	2.808	1.540	5.451	0.158
O8	1.113	0.495	-1.383	0.068	0.026	0.032	-1.041	-3.282	-1.331	0.099
C9	0.275	1.467	-1.488	0.045	-0.076	-0.055	-3.374	4.913	0.824	0.285
C10	1.007	2.806	-1.272	-0.008	0.001	-0.023	0.513	-0.423	1.668	0.021
O11	-0.979	1.504	-1.611	-0.014	0.031	-0.037	3.276	-1.477	-0.067	0.045
H12	-1.373	0.789	2.619	-0.063	0.012	0.034	1.155	-1.560	0.725	0.033
H13	-1.987	-0.667	3.445	0.004	-0.004	0.079	1.811	0.392	-0.596	0.021
H14	-0.270	-0.224	3.719	0.056	-0.020	0.025	1.302	0.136	1.048	-0.048
H15	-1.233	0.274	0.479	0.001	0.035	0.051	0.312	-0.351	-0.098	0.008
H16	-1.313	-1.995	-0.955	-0.041	-0.005	0.023	0.772	1.073	-0.132	0.020
H17	1.075	-2.885	-1.213	0.020	-0.008	0.061	-0.169	-1.259	-0.800	0.021
H18	1.584	-1.681	-0.014	-0.072	-0.038	0.051	-0.173	0.243	-0.571	0.013
H19	0.196	-0.933	-2.644	0.029	-0.005	0.050	-0.992	-0.309	-4.917	0.137
H20	0.325	3.683	-1.213	-0.011	0.034	-0.013	0.417	-0.950	0.043	0.019
H21	1.671	2.709	-0.321	0.063	-0.031	0.019	-1.271	0.275	-1.540	0.059
H22	1.697	2.938	-2.080	-0.005	0.011	0.004	0.420	0.192	-0.508	0.001

Sum of the work: 1.406 eV. Energy above the relaxed shape: 1.399 eV